Proton affinities, computed (isolated molecules, 298.15 K, machine-learned potential, ±0.6 kcal/mol):

**CC(=O)Oc1cccc2ccc(C)cc12**

ion formed,atom,proton affinity (kcal/mol)
CC(=[OH+])Oc1cccc2ccc(C)cc12,O,204.0
CC(=O)[OH+]c1cccc2ccc(C)cc12,O,185.8

**CC(=O)Oc1cccc2ccc(C3CC3)cc12**

ion formed,atom,proton affinity (kcal/mol)
CC(=[OH+])Oc1cccc2ccc(C3CC3)cc12,O,204.4
CC(=O)[OH+]c1cccc2ccc(C3CC3)cc12,O,186.3

**CC(=O)Oc1cccc2ccc(C=O)cc12**

ion formed,atom,proton affinity (kcal/mol)
CC(=O)Oc1cccc2ccc(C=[OH+])cc12,O,205.9
CC(=[OH+])Oc1cccc2ccc(C=O)cc12,O,199.2

**CC(=O)Oc1cccc2ccc(CN)cc12**

ion formed,atom,proton affinity (kcal/mol)
CC(=O)Oc1cccc2ccc(C[NH3+])cc12,N,224.9
CC(=[OH+])Oc1cccc2ccc(CN)cc12,O,206.5
CC(=O)[OH+]c1cccc2ccc(CN)cc12,O,188.3

**CC(=O)Oc1cccc2ccc(CO)cc12**

ion formed,atom,proton affinity (kcal/mol)
CC(=[OH+])Oc1cccc2ccc(CO)cc12,O,205.6
CC(=O)Oc1cccc2ccc(C[OH2+])cc12,O,198.3
CC(=O)[OH+]c1cccc2ccc(CO)cc12,O,187.5

**CC(=O)Oc1cccc2ccc(F)cc12**

ion formed,atom,proton affinity (kcal/mol)
CC(=O)[OH+]c1cccc2ccc(F)cc12,O,182.0

**CC(=O)Oc1cccc2ccc(N(C)C)cc12**

ion formed,atom,proton affinity (kcal/mol)
CC(=O)Oc1cccc2ccc([NH+](C)C)cc12,N,226.9
CC(=[OH+])Oc1cccc2ccc(N(C)C)cc12,O,208.3
CC(=O)[OH+]c1cccc2ccc(N(C)C)cc12,O,189.2

**CC(=O)Oc1cccc2ccc(S(C)(=O)=O)cc12**

ion formed,atom,proton affinity (kcal/mol)
CC(=O)Oc1cccc2ccc(S(C)(=O)=[OH+])cc12,O,201.2
CC(=[OH+])Oc1cccc2ccc(S(C)(=O)=O)cc12,O,196.6